Isomers of C6H10N2O, computed (isolated molecules, 298.15 K, from a machine-learned potential, ±0.8 kJ/mol)

isomer: enthalpy above the lowest of these (kJ/mol)
CC/N=C(/CC#N)OC: 18
CC/N=C(\CC#N)OC: 0